# Tautomers, computed (gas phase, 298.15 K, ±0.02 eV)

| tautomer A | tautomer B | ΔH (A to B) (eV) | ΔG (A to B) (eV) |
| --- | --- | --- | --- |
| CCc1nc(C(C)=O)co1 | CC=C1NC(C(C)=O)=CO1 | 1.014 | 0.984 |
| CCc1nc(C(C)=O)co1 | C=C(O)C1=COC(=CC)N1 | 1.592 | 1.607 |
| CCc1nc(C(C)=O)co1 | C=C(O)c1coc(CC)n1 | 0.482 | 0.515 |
| CCc1nc(C(C)C)co1 | CC=C1NC(C(C)C)=CO1 | 1.107 | 1.097 |
| CCc1nc(C(F)(F)F)co1 | CC=C1NC(C(F)(F)F)=CO1 | 1.125 | 1.112 |
| CCc1nc(C=O)co1 | CC=C1NC(C=O)=CO1 | 0.962 | 0.938 |